Electron affinities of radicals (calculated, isolated molecules, 298.15 K, ±0.019 eV):

| radical | anion | electron affinity (eV) |
| --- | --- | --- |
| FC1C[N]CCO1 | FC1C[N-]CCO1 | 1.178 |
| C=N[CH]C=O | C=N[CH-]C=O | 2.018 |
| COCCC(C)[O] | COCCC(C)[O-] | 2.019 |
| CC[N]C(=O)NC1CO1 | CC[N-]C(=O)NC1CO1 | 2.608 |
| CCNC(=O)[N]C1CO1 | CCNC(=O)[N-]C1CO1 | 2.702 |